Geometry and vibrations of CC(=O)N/C=C(/C)c1ccc(C#N)cc1, C12H12N2O (computed, isolated molecules, Å, at the energy minimum)

Frequencies (harmonic, cm-1): 32, 44, 49, 55, 91, 109, 131, 174, 187, 214, 247, 286, 338, 380, 408, 414, 481, 522, 539, 545, 583, 595, 603, 627, 658, 677, 752, 807, 857, 865, 912, 960, 982, 996, 999, 1039, 1041, 1058, 1070, 1109, 1130, 1196, 1203, 1223, 1252, 1284, 1302, 1335, 1382, 1406, 1421, 1433, 1476, 1487, 1494, 1500, 1526, 1548, 1598, 1657, 1721, 1768, 2280, 3032, 3055, 3091, 3128, 3131, 3164, 3185, 3193, 3208, 3210, 3219, 3634
Zero-point energy: 5.846 eV
Entropy at 298.15 K (vibrations below 60 cm^-1 counted as 60): 515.7 J/(mol K)
Rotational constants (GHz): 1.050, 0.299, 0.246

27
CC(=O)N/C=C(/C)c1ccc(C#N)cc1 C12H12N2O
C -1.349 -0.300 0.395
H 3.062 -3.915 0.116
H -1.564 3.194 2.021
O 2.901 -2.315 -1.913
C -0.710 0.780 -0.223
H 2.038 -2.913 1.170
C -1.503 2.219 1.560
H 3.707 -2.437 0.827
H -0.118 2.559 -2.374
C -2.832 1.301 3.404
N -3.401 1.437 4.404
C -0.295 1.514 -2.632
H 1.059 -1.072 0.318
C 2.814 -2.899 0.407
H -1.312 -1.275 -0.073
H -1.346 1.425 -2.908
C -0.810 2.042 0.373
N 1.427 -1.187 -0.610
C 0.037 0.599 -1.488
C 2.402 -2.131 -0.822
H 0.314 1.276 -3.502
H 1.527 -0.475 -2.548
H -0.328 2.892 -0.089
C 0.992 -0.334 -1.621
C -2.048 -0.136 1.583
H -2.541 -0.975 2.052
C -2.121 1.126 2.172